**Electron affinities of radicals (calculated, gas phase, 298.15 K, ±0.03 eV)**

radical: anion; electron affinity (eV)
- CCCC([NH])CC(C)(C)C: CCCC([NH-])CC(C)(C)C; 0.996
- [CH2]C(=O)c1cccc(S(=O)(=O)NCS)c1: [CH2-]C(=O)c1cccc(S(=O)(=O)NCS)c1; 2.578
- CC(=O)c1cccc(S(=O)(=O)[N]CS)c1: CC(=O)c1cccc(S(=O)(=O)[N-]CS)c1; 3.687
- CC(=O)c1cccc(S(=O)(=O)NC[S])c1: CC(=O)c1cccc(S(=O)(=O)NC[S-])c1; 3.232
- [O]B(O)OC(c1ccccn1)c1nnn[nH]1: [O-]B(O)OC(c1ccccn1)c1nnn[nH]1; 4.159
- OB(O)OC(C1=NN=N[N]1)c1ccccn1: OB(O)OC(c1ccccn1)c1nnn[n-]1; 4.273
- [C]#Cc1c[nH]c2cc(C#N)ccc12: [C-]#Cc1c[nH]c2cc(C#N)ccc12; 3.201
- C#CC1=C[N]c2cc(C#N)ccc21: C#Cc1c[n-]c2cc(C#N)ccc12; 3.258
- CC(C)c1nc([N]c2nnoc2Cl)cc2ccnnc12: CC(C)c1nc([N-]c2nnoc2Cl)cc2ccnnc12; 3.137
- [O]C(=O)N1CCN(S)CC1: O=C([O-])N1CCN(S)CC1; 3.556
- O=C(O)N1CCN([S])CC1: O=C(O)N1CCN([S-])CC1; 1.657